## Computed reaction enthalpies from bond strengths (isolated molecules, 298.15 K, bond dissociation enthalpies in kJ/mol, from a machine-learned potential, ±2 kJ/mol)

OCc1ccc(C2CC2)s1 + CCl (chloromethane) → C (methane) + OC(Cl)c1ccc(C2CC2)s1
Broken: H-C in OCc1ccc(C2CC2)s1 346, C-Cl in CCl (chloromethane) 350
Formed: H-C in C (methane) 438, C-Cl in OC(Cl)c1ccc(C2CC2)s1 289
ΔH = 696 - 727 = -31 kJ/mol